Computed conformers (isolated molecules, atoms numbered as in the SMILES, hydrogens last, ±0.1 kcal/mol)

C#CCCC(=O)C[C@H](O)COC:

| conformer | shape | relative energy (kcal/mol) |
| --- | --- | --- |
| 1 | C2-C3-C4-C5 -179°; C3-C4-C5-O6 4°; C4-C5-C7-C8 -170°; C5-C7-C8-O9 -63°; C7-C8-O9-H21 63°; hydrogen bond O9-H···O6 2.10 Å | 0.00 |
| 2 | C2-C3-C4-C5 179°; C3-C4-C5-O6 -3°; C4-C5-C7-C8 -99°; C5-C7-C8-O9 56°; C7-C8-O9-H21 -169°; hydrogen bond O9-H···O11 2.20 Å | 0.55 |
| 3 | C2-C3-C4-C5 -179°; C3-C4-C5-O6 9°; C4-C5-C7-C8 127°; C5-C7-C8-O9 57°; C7-C8-O9-H21 -38°; hydrogen bond O9-H···O6 1.95 Å | 0.58 |
| 4 | C2-C3-C4-C5 -71°; C3-C4-C5-O6 -19°; C4-C5-C7-C8 155°; C5-C7-C8-O9 62°; C7-C8-O9-H21 -53°; hydrogen bond O9-H···O6 2.04 Å | 0.90 |
| 5 | C2-C3-C4-C5 179°; C3-C4-C5-O6 -3°; C4-C5-C7-C8 175°; C5-C7-C8-O9 -167°; C7-C8-O9-H21 -168°; hydrogen bond O9-H···O11 2.22 Å | 1.09 |

CC(=O)O[C@H](CN)[C@H]1CO1:

| conformer | shape | relative energy (kcal/mol) |
| --- | --- | --- |
| 1 | C1-C2-O4-C5 -175°; C2-O4-C5-C6 -104°; O4-C5-C6-N7 59°; C5-C6-N7-H17 -66°; O4-C5-C8-C9 -148° | 0.00 |
| 2 | C1-C2-O4-C5 180°; C2-O4-C5-C6 -149°; O4-C5-C6-N7 61°; C5-C6-N7-H17 59°; O4-C5-C8-C9 -15° | 0.02 |
| 3 | C1-C2-O4-C5 -179°; C2-O4-C5-C6 -86°; O4-C5-C6-N7 -57°; C5-C6-N7-H17 -55°; O4-C5-C8-C9 -21° | 0.40 |
| 4 | C1-C2-O4-C5 -178°; C2-O4-C5-C6 -85°; O4-C5-C6-N7 174°; C5-C6-N7-H17 -62°; O4-C5-C8-C9 -146° | 0.43 |
| 5 | C1-C2-O4-C5 180°; C2-O4-C5-C6 -82°; O4-C5-C6-N7 -175°; C5-C6-N7-H17 87°; O4-C5-C8-C9 -12° | 0.50 |

CC#CCC(=O)OC(=O)CCl:

| conformer | shape | relative energy (kcal/mol) |
| --- | --- | --- |
| 1 | C3-C4-C5-O6 144°; C4-C5-O7-C8 -41°; C5-O7-C8-O9 -25°; O7-C8-C10-Cl11 179° | 0.00 |
| 2 | C3-C4-C5-O6 3°; C4-C5-O7-C8 -162°; C5-O7-C8-O9 -143°; O7-C8-C10-Cl11 40° | 0.36 |
| 3 | C3-C4-C5-O6 131°; C4-C5-O7-C8 -164°; C5-O7-C8-O9 -139°; O7-C8-C10-Cl11 38° | 1.03 |
| 4 | C3-C4-C5-O6 -144°; C4-C5-O7-C8 46°; C5-O7-C8-O9 19°; O7-C8-C10-Cl11 -60° | 1.33 |
| 5 | C3-C4-C5-O6 -118°; C4-C5-O7-C8 -169°; C5-O7-C8-O9 -150°; O7-C8-C10-Cl11 156° | 1.86 |

O=C(NC1CCCC1)N[C@H]1CC[C@H]2OCC[C@@H]21:

| conformer | shape | relative energy (kcal/mol) |
| --- | --- | --- |
| 1 | O1-C2-N3-C4 -10°; C2-N3-C4-C5 -77°; O1-C2-N9-C10 -11°; C2-N9-C10-C11 171° | 0.00 |
| 2 | O1-C2-N3-C4 -11°; C2-N3-C4-C5 -73°; O1-C2-N9-C10 -13°; C2-N9-C10-C11 170° | 0.18 |
| 3 | O1-C2-N3-C4 11°; C2-N3-C4-C5 -79°; O1-C2-N9-C10 11°; C2-N9-C10-C11 167° | 0.46 |
| 4 | O1-C2-N3-C4 11°; C2-N3-C4-C5 167°; O1-C2-N9-C10 154°; C2-N9-C10-C11 177° | 0.87 |
| 5 | O1-C2-N3-C4 -164°; C2-N3-C4-C5 63°; O1-C2-N9-C10 -13°; C2-N9-C10-C11 170° | 1.20 |

O=C(NC1CCCC1)N[C@H]1CC[C@@H]2OCC[C@H]12:

| conformer | shape | relative energy (kcal/mol) |
| --- | --- | --- |
| 1 | O1-C2-N3-C4 9°; C2-N3-C4-C5 170°; O1-C2-N9-C10 11°; C2-N9-C10-C11 169° | 0.00 |
| 2 | O1-C2-N3-C4 -12°; C2-N3-C4-C5 169°; O1-C2-N9-C10 -10°; C2-N9-C10-C11 177° | 0.14 |
| 3 | O1-C2-N3-C4 10°; C2-N3-C4-C5 69°; O1-C2-N9-C10 10°; C2-N9-C10-C11 169° | 0.17 |
| 4 | O1-C2-N3-C4 -13°; C2-N3-C4-C5 -77°; O1-C2-N9-C10 -11°; C2-N9-C10-C11 176° | 0.19 |
| 5 | O1-C2-N3-C4 -10°; C2-N3-C4-C5 80°; O1-C2-N9-C10 -164°; C2-N9-C10-C11 162° | 1.12 |

N#CC/C=C/[C@H]1C[C@H]1O:

| conformer | shape | relative energy (kcal/mol) |
| --- | --- | --- |
| 1 | C2-C3-C4-C5 -2°; C4-C5-C6-C7 145°; C7-C8-O9-H18 146° | 0.00 |
| 2 | C2-C3-C4-C5 -118°; C4-C5-C6-C7 150°; C7-C8-O9-H18 148° | 0.28 |
| 3 | C2-C3-C4-C5 122°; C4-C5-C6-C7 146°; C7-C8-O9-H18 149° | 0.49 |
| 4 | C2-C3-C4-C5 -124°; C4-C5-C6-C7 141°; C7-C8-O9-H18 -75° | 0.91 |
| 5 | C2-C3-C4-C5 117°; C4-C5-C6-C7 -24°; C7-C8-O9-H18 136° | 1.69 |